## Conformers of N#CCOC(=O)NCCc1ccccc1, computed (gas phase, atoms numbered as in the SMILES, hydrogens last, from a machine-learned potential, ±0.1 kcal/mol)

conformer: shape | energy above the lowest (kcal/mol)
1: C2-C3-O4-C5 -77°; C3-O4-C5-O6 -8°; O4-C5-N7-C8 -168°; C5-N7-C8-C9 65°; N7-C8-C9-C10 51° | 0.00
2: C2-C3-O4-C5 -81°; C3-O4-C5-O6 -5°; O4-C5-N7-C8 172°; C5-N7-C8-C9 -78°; N7-C8-C9-C10 -60° | 1.07
3: C2-C3-O4-C5 178°; C3-O4-C5-O6 1°; O4-C5-N7-C8 -170°; C5-N7-C8-C9 79°; N7-C8-C9-C10 60° | 1.11
4: C2-C3-O4-C5 176°; C3-O4-C5-O6 10°; O4-C5-N7-C8 20°; C5-N7-C8-C9 83°; N7-C8-C9-C10 -62° | 1.16
5: C2-C3-O4-C5 180°; C3-O4-C5-O6 0°; O4-C5-N7-C8 -173°; C5-N7-C8-C9 -156°; N7-C8-C9-C10 -59° | 1.67